Computed heats of reaction (gas phase, 298.15 K, ±3 kJ/mol)

reaction	type	reaction enthalpy (kJ/mol)	ΔG (kJ/mol)
COC(=O)N1C=CCC1 + O (water) = CO (methanol) + O=C(O)N1C=CCC1	hydrolysis of the C(=O)-O bond	17.3	12.9
COC(=O)N1C=CCC1 + [H][H] (hydrogen) = COC(=O)N1CCCC1	hydrogenation of the C=C bond	-111.2	-71.5
COC(=O)N1C=CCC1 + O (water) = COC(=O)N1CCCC1O	addition of water to the C=C bond	-64.5	-12.0
COC(=O)N1C=CCC1 + Br (hydrogen bromide) = COC(=O)N1CCCC1Br	addition of hydrogen bromide to the C=C bond	-74.7	-25.9
COCN1C=CCC1 + ClCl (chlorine) = COC(Cl)N1C=CCC1 + Cl (hydrogen chloride)	chlorination of a saturated carbon	-151.5	-148.8
COCN1C=CCC1 + BrBr (bromine) = COCN1CCC(Br)C1Br	addition of bromine to the C=C bond	-135.4	-89.2
COCN1C=CCC1 + O (water) = COCN1CCCC1O	addition of water to the C=C bond	-56.1	-8.3
COCN1C=CCC1 + Cl (hydrogen chloride) = COCN1CCCC1Cl	addition of hydrogen chloride to the C=C bond	-71.7	-28.6
Cc1ccc(N2C=CCC2)cc1 + Br (hydrogen bromide) = Cc1ccc(N2CCC(Br)C2)cc1	addition of hydrogen bromide to the C=C bond	-58.1	-10.8
Cc1ccc(N2C=CCC2)cc1 + BrBr (bromine) = Cc1ccc(N2CCC(Br)C2Br)cc1	addition of bromine to the C=C bond	-137.9	-88.3
Cc1ccc(N2C=CCC2)cc1 + O (water) = Cc1ccc(N2CCC(O)C2)cc1	addition of water to the C=C bond	-31.8	16.4